## Dissociation curves, computed (gas phase, molecules kept rigid in the shapes that they have in contact, zero with the same shapes far apart, machine-learned potential, ±0.4 kJ/mol)

### CCCSSC and furan, c1ccoc1, S···C

| distance (Å) | energy (kJ/mol) |
| --- | --- |
| 3.30 | -10 |
| 3.50 | -17 |
| 3.70 | -18 |
| 3.90 | -18 |
| 4.10 | -16 |
| 4.40 | -13 |
| 4.70 | -10 |
| 5.20 | -6 |
| 5.70 | -4 |
| 6.70 | -2 |
| 7.70 | -1 |
| 9.70 | 0 |

### NC(=O)/C=C/Cl and OC=O, O···H

| distance (Å) | energy (kJ/mol) |
| --- | --- |
| 1.25 | -16 |
| 1.45 | -67 |
| 1.65 | -77 |
| 1.85 | -72 |
| 2.05 | -62 |
| 2.35 | -46 |
| 2.65 | -33 |
| 3.15 | -20 |
| 3.65 | -12 |
| 4.65 | -5 |
| 5.65 | -3 |
| 7.65 | -1 |

### C=C(C)[C@@H](O)Cl and ethylene oxide, C1CO1, H···O

| distance (Å) | energy (kJ/mol) |
| --- | --- |
| 1.38 | -11 |
| 1.58 | -37 |
| 1.78 | -43 |
| 1.98 | -40 |
| 2.18 | -34 |
| 2.48 | -26 |
| 2.78 | -19 |
| 3.28 | -11 |
| 3.78 | -7 |
| 4.78 | -3 |
| 5.78 | -2 |
| 7.78 | -1 |

### C[SiH2]C1CCC1 and chloromethane, CCl, C···Cl

| distance (Å) | energy (kJ/mol) |
| --- | --- |
| 3.37 | -6 |
| 3.57 | -10 |
| 3.77 | -11 |
| 3.97 | -11 |
| 4.17 | -9 |
| 4.47 | -7 |
| 4.77 | -5 |
| 5.27 | -3 |
| 5.77 | -2 |
| 6.77 | -1 |
| 7.77 | 0 |
| 9.77 | 0 |

### CCC(=N)O and ethanol, CCO, H···O

| distance (Å) | energy (kJ/mol) |
| --- | --- |
| 1.36 | -19 |
| 1.56 | -49 |
| 1.76 | -56 |
| 1.96 | -52 |
| 2.16 | -45 |
| 2.46 | -34 |
| 2.76 | -25 |
| 3.26 | -14 |
| 3.76 | -8 |
| 4.76 | -3 |
| 5.76 | -1 |
| 7.76 | 0 |

### COCOCF and 2-pyridone, O=c1cccc[nH]1, O···H

| distance (Å) | energy (kJ/mol) |
| --- | --- |
| 1.49 | -21 |
| 1.69 | -42 |
| 1.89 | -46 |
| 2.09 | -44 |
| 2.29 | -39 |
| 2.59 | -30 |
| 2.89 | -23 |
| 3.39 | -15 |
| 3.89 | -10 |
| 4.89 | -5 |
| 5.89 | -2 |
| 7.89 | -1 |